## Calculated bond lengths and angles (isolated molecules, atoms numbered as in the SMILES, hydrogens last)

### OCCCCCCc1ccccc1

| bond | length (Å) |
| --- | --- |
| O1-C2 | 1.425 |
| C2-C3 | 1.514 |
| C3-C4 | 1.526 |
| C4-C5 | 1.524 |
| C5-C6 | 1.525 |
| C6-C7 | 1.534 |
| C7-C8 | 1.505 |
| C8:C9 | 1.396 |
| C9:C10 | 1.390 |
| C10:C11 | 1.391 |
| C11:C12 | 1.390 |
| C12:C13 | 1.391 |
| C13:C8 | 1.395 |
| O1-H14 | 0.958 |
| C2-H15 | 1.093 |
| C2-H16 | 1.093 |
| C3-H17 | 1.093 |
| C3-H18 | 1.091 |
| C4-H19 | 1.090 |
| C4-H20 | 1.093 |
| C5-H21 | 1.092 |
| C5-H22 | 1.094 |
| C6-H23 | 1.093 |
| C6-H24 | 1.093 |
| C7-H25 | 1.091 |
| C7-H26 | 1.090 |
| C9-H27 | 1.083 |
| C10-H28 | 1.081 |
| C11-H29 | 1.081 |
| C12-H30 | 1.082 |
| C13-H31 | 1.082 |

| angle | value (degrees) |
| --- | --- |
| O1-C2-C3 | 108.1 |
| C2-C3-C4 | 113.8 |
| C3-C4-C5 | 113.6 |
| C4-C5-C6 | 113.5 |
| C5-C6-C7 | 114.1 |
| C6-C7-C8 | 112.7 |
| C7-C8-C9 | 120.4 |
| C7-C8-C13 | 121.1 |
| C9-C8-C13 | 118.5 |
| C8-C9-C10 | 121.0 |
| C9-C10-C11 | 120.1 |
| C10-C11-C12 | 119.5 |
| C11-C12-C13 | 120.3 |
| C12-C13-C8 | 120.8 |

### SCCCCS

| bond | length (Å) |
| --- | --- |
| S1-C2 | 1.816 |
| C2-C3 | 1.522 |
| C3-C4 | 1.524 |
| C4-C5 | 1.522 |
| C5-S6 | 1.816 |
| S1-H7 | 1.338 |
| C2-H8 | 1.087 |
| C2-H9 | 1.090 |
| C3-H10 | 1.092 |
| C3-H11 | 1.092 |
| C4-H12 | 1.092 |
| C4-H13 | 1.092 |
| C5-H14 | 1.090 |
| C5-H15 | 1.088 |
| S6-H16 | 1.338 |

| angle | value (degrees) |
| --- | --- |
| S1-C2-C3 | 114.8 |
| C2-C3-C4 | 114.9 |
| C3-C4-C5 | 115.0 |
| C4-C5-S6 | 114.9 |

### BrCCCOc1ccccc1

| bond | length (Å) |
| --- | --- |
| Br1-C2 | 1.950 |
| C2-C3 | 1.513 |
| C3-C4 | 1.511 |
| C4-O5 | 1.419 |
| O5-C6 | 1.362 |
| C6:C7 | 1.392 |
| C7:C8 | 1.395 |
| C8:C9 | 1.386 |
| C9:C10 | 1.394 |
| C10:C11 | 1.384 |
| C11:C6 | 1.396 |
| C2-H12 | 1.084 |
| C2-H13 | 1.084 |
| C3-H14 | 1.093 |
| C3-H15 | 1.090 |
| C4-H16 | 1.093 |
| C4-H17 | 1.093 |
| C7-H18 | 1.079 |
| C8-H19 | 1.081 |
| C9-H20 | 1.080 |
| C10-H21 | 1.081 |
| C11-H22 | 1.081 |

| angle | value (degrees) |
| --- | --- |
| Br1-C2-C3 | 111.7 |
| C2-C3-C4 | 113.6 |
| C3-C4-O5 | 107.0 |
| C4-O5-C6 | 117.4 |
| O5-C6-C7 | 124.2 |
| O5-C6-C11 | 115.7 |
| C7-C6-C11 | 120.1 |
| C6-C7-C8 | 119.3 |
| C7-C8-C9 | 121.0 |
| C8-C9-C10 | 119.2 |
| C9-C10-C11 | 120.5 |
| C10-C11-C6 | 119.9 |